# Conformers (calculated, gas phase, atoms numbered as in the SMILES, hydrogens last, ±0.4 kJ/mol)

## O=C(c1ccccc1)[C@@H]1CCN1

conformer  shape                                 ΔE (kJ/mol)
1          O1-C2-C3-C4 -179°; O1-C2-C9-C10 103°  0.0
2          O1-C2-C3-C4 -4°; O1-C2-C9-C10 -7°     8.4
3          O1-C2-C3-C4 -9°; O1-C2-C9-C10 118°    15.8

## COCNc1cccc(C(C)C)c1

conformer  shape                                                                      ΔE (kJ/mol)
1          C1-O2-C3-N4 -63°; O2-C3-N4-C5 -82°; C3-N4-C5-C6 -158°; C8-C9-C10-C11 119°  0.0
2          C1-O2-C3-N4 63°; O2-C3-N4-C5 82°; C3-N4-C5-C6 -22°; C8-C9-C10-C11 60°      1.2
3          C1-O2-C3-N4 61°; O2-C3-N4-C5 60°; C3-N4-C5-C6 9°; C8-C9-C10-C11 -117°      1.3
4          C1-O2-C3-N4 -176°; O2-C3-N4-C5 66°; C3-N4-C5-C6 -169°; C8-C9-C10-C11 62°   4.7

## NC[C@@]1(C(=O)N[C@@H]2CCCNC2)NC[C@@H](C(=O)O)CSC[C@@H]1C=O

conformer  shape                                                                                                                                                                            ΔE (kJ/mol)
1          H25-N1-C2-C3 -60°; N1-C2-C3-C4 69°; C2-C3-C4-O5 -66°; C3-C4-N6-C7 172°; C4-N6-C7-C8 -115°; N6 on C7 equatorial; hydrogen bond N1-H···O5 2.16 Å                                   0.0
2          H25-N1-C2-C3 48°; N1-C2-C3-C4 -67°; C2-C3-C4-O5 71°; C3-C4-N6-C7 177°; C4-N6-C7-C8 -82°; N6 on C7 equatorial; hydrogen bond N1-H···O5 2.25 Å; hydrogen bond N6-H···O24 2.00 Å    5.7
3          H25-N1-C2-C3 78°; N1-C2-C3-C4 -56°; C2-C3-C4-O5 130°; C3-C4-N6-C7 -174°; C4-N6-C7-C8 -159°; N6 on C7 equatorial; hydrogen bond N6-H···O24 1.94 Å                                 5.8
4          H25-N1-C2-C3 -43°; N1-C2-C3-C4 55°; C2-C3-C4-O5 -84°; C3-C4-N6-C7 177°; C4-N6-C7-C8 -82°; N6 on C7 equatorial; hydrogen bond N1-H···O5 2.28 Å; hydrogen bond N13-H···O24 2.16 Å  7.8
5          H25-N1-C2-C3 -178°; N1-C2-C3-C4 -177°; C2-C3-C4-O5 96°; C3-C4-N6-C7 -178°; C4-N6-C7-C8 -163°; N6 on C7 equatorial; hydrogen bond N6-H···O24 2.23 Å                               10.4

## NC[C@@]1(C(=O)N[C@@H]2CCCNC2)NC[C@@H](C(=O)O)CSC[C@H]1C=O

conformer  shape                                                                                                                                                                       ΔE (kJ/mol)
1          H25-N1-C2-C3 -175°; N1-C2-C3-C4 57°; C2-C3-C4-O5 168°; C3-C4-N6-C7 -177°; C4-N6-C7-C8 -157°; N6 on C7 equatorial; hydrogen bond N6-H···N1 1.94 Å                            0.0
2          H25-N1-C2-C3 -175°; N1-C2-C3-C4 -64°; C2-C3-C4-O5 -162°; C3-C4-N6-C7 171°; C4-N6-C7-C8 -78°; N6 on C7 equatorial; hydrogen bond N6-H···N1 1.95 Å                            4.6
3          H25-N1-C2-C3 63°; N1-C2-C3-C4 56°; C2-C3-C4-O5 164°; C3-C4-N6-C7 -176°; C4-N6-C7-C8 -163°; N6 on C7 axial; hydrogen bond N1-H···O24 2.23 Å; hydrogen bond N6-H···N1 1.89 Å  7.3
4          H25-N1-C2-C3 73°; N1-C2-C3-C4 -50°; C2-C3-C4-O5 -48°; C3-C4-N6-C7 180°; C4-N6-C7-C8 -145°; N6 on C7 equatorial; hydrogen bond N6-H···N13 2.09 Å                             9.4
5          H25-N1-C2-C3 177°; N1-C2-C3-C4 73°; C2-C3-C4-O5 -38°; C3-C4-N6-C7 175°; C4-N6-C7-C8 -146°; hydrogen bond N1-H···O5 2.17 Å                                                   20.6

## CO/C(CCCl)=N/CC(C)C

conformer  shape                                                                                         ΔE (kJ/mol)
1          C1-O2-C3-C4 -177°; O2-C3-C4-C5 64°; C3-C4-C5-Cl6 63°; C3-N7-C8-C9 172°; N7-C8-C9-C10 -62°     0.0
2          C1-O2-C3-C4 -178°; O2-C3-C4-C5 96°; C3-C4-C5-Cl6 180°; C3-N7-C8-C9 -122°; N7-C8-C9-C10 63°    0.9
3          C1-O2-C3-C4 178°; O2-C3-C4-C5 -83°; C3-C4-C5-Cl6 -179°; C3-N7-C8-C9 -176°; N7-C8-C9-C10 -63°  2.4
4          C1-O2-C3-C4 -180°; O2-C3-C4-C5 -3°; C3-C4-C5-Cl6 -180°; C3-N7-C8-C9 -180°; N7-C8-C9-C10 63°   2.8
5          C1-O2-C3-C4 -177°; O2-C3-C4-C5 83°; C3-C4-C5-Cl6 179°; C3-N7-C8-C9 173°; N7-C8-C9-C10 62°     3.1

## CO/C(CCCl)=N\CC(C)C

conformer  shape                                                                                         ΔE (kJ/mol)
1          C1-O2-C3-C4 -1°; O2-C3-C4-C5 180°; C3-C4-C5-Cl6 180°; C3-N7-C8-C9 -179°; N7-C8-C9-C10 63°     0.0
2          C1-O2-C3-C4 -5°; O2-C3-C4-C5 -178°; C3-C4-C5-Cl6 -180°; C3-N7-C8-C9 87°; N7-C8-C9-C10 -176°   2.5
3          C1-O2-C3-C4 4°; O2-C3-C4-C5 -164°; C3-C4-C5-Cl6 74°; C3-N7-C8-C9 109°; N7-C8-C9-C10 -64°      6.4
4          C1-O2-C3-C4 -11°; O2-C3-C4-C5 127°; C3-C4-C5-Cl6 -67°; C3-N7-C8-C9 -174°; N7-C8-C9-C10 -174°  6.7